Reaction enthalpies from bond strengths (calculated, isolated molecules, 298.15 K, bond dissociation enthalpies in kJ/mol, from a machine-learned potential, ±1.8 kJ/mol):

C=C=CCF + bromine (BrBr) → FCC=C=CBr + hydrogen bromide (Br)
Broken: C-H in C=C=CCF 379, Br-Br in bromine (BrBr) 192
Formed: C-Br in FCC=C=CBr 239, H-Br in hydrogen bromide (Br) 365
ΔH = 571 - 604 = -33 kJ/mol